**Calculated bond lengths and angles (gas phase, atoms numbered as in the SMILES, hydrogens last)**

CC(C)[C@H](CO)C[Si](C)(C)C

bond: length (Å)
C1-C2: 1.525
C2-C3: 1.524
C2-C4: 1.539
C4-C5: 1.518
C5-O6: 1.423
C4-C7: 1.540
C7-Si8: 1.877
Si8-C9: 1.870
Si8-C10: 1.870
Si8-C11: 1.871
C1-H12: 1.091
C1-H13: 1.090
C1-H14: 1.090
C2-H15: 1.092
C3-H16: 1.091
C3-H17: 1.091
C3-H18: 1.090
C4-H19: 1.097
C5-H20: 1.095
C5-H21: 1.093
O6-H22: 0.958
C7-H23: 1.096
C7-H24: 1.094
C9-H25: 1.091
C9-H26: 1.091
C9-H27: 1.091
C10-H28: 1.091
C10-H29: 1.091
C10-H30: 1.091
C11-H31: 1.091
C11-H32: 1.091
C11-H33: 1.092

angle: value (degrees)
C1-C2-C3: 110.4
C1-C2-C4: 113.1
C3-C2-C4: 111.0
C2-C4-C5: 111.7
C2-C4-C7: 114.0
C5-C4-C7: 109.0
C4-C5-O6: 108.7
C4-C7-Si8: 115.2
C7-Si8-C9: 108.4
C7-Si8-C10: 108.8
C7-Si8-C11: 111.9
C9-Si8-C10: 109.5
C9-Si8-C11: 109.0
C10-Si8-C11: 109.3

C#CCc1ccc([S@](C)=O)o1

bond: length (Å)
C1#C2: 1.204
C2-C3: 1.460
C3-C4: 1.491
C4:C5: 1.357
C5:C6: 1.430
C6:C7: 1.358
C7-S8: 1.761
S8-C9: 1.798
S8=O10: 1.477
C7:O11: 1.365
O11:C4: 1.360
C1-H12: 1.062
C3-H13: 1.092
C3-H14: 1.091
C5-H15: 1.075
C6-H16: 1.076
C9-H17: 1.087
C9-H18: 1.088
C9-H19: 1.087

angle: value (degrees)
C1-C2-C3: 179.7
C2-C3-C4: 112.0
C3-C4-C5: 133.8
C3-C4-O11: 115.4
C5-C4-O11: 110.8
C4-C5-C6: 106.1
C5-C6-C7: 106.1
C6-C7-S8: 129.4
C6-C7-O11: 110.5
S8-C7-O11: 119.9
C7-S8-C9: 96.2
C7-S8-O10: 109.4
C9-S8-O10: 106.2
C7-O11-C4: 106.5

CS(=O)(=O)[C@H]1CCC[C@H](F)N1

bond: length (Å)
C1-S2: 1.766
S2=O3: 1.437
S2=O4: 1.433
S2-C5: 1.790
C5-C6: 1.519
C6-C7: 1.526
C7-C8: 1.524
C8-C9: 1.512
C9-F10: 1.413
C9-N11: 1.422
N11-C5: 1.453
C1-H12: 1.087
C1-H13: 1.085
C1-H14: 1.086
C5-H15: 1.098
C6-H16: 1.088
C6-H17: 1.092
C7-H18: 1.091
C7-H19: 1.089
C8-H20: 1.088
C8-H21: 1.091
C9-H22: 1.088
N11-H23: 1.013

angle: value (degrees)
C1-S2-O3: 107.5
C1-S2-O4: 108.8
C1-S2-C5: 105.3
O3-S2-O4: 120.3
O3-S2-C5: 106.3
O4-S2-C5: 107.6
S2-C5-C6: 113.0
S2-C5-N11: 107.8
C6-C5-N11: 111.1
C5-C6-C7: 109.2
C6-C7-C8: 110.0
C7-C8-C9: 110.7
C8-C9-F10: 107.3
C8-C9-N11: 112.1

O[C@H]([C@H](CC[C@H]1CCCN1)n1ncnn1)C(F)(F)F

bond: length (Å)
O1-C2: 1.397
C2-C3: 1.532
C3-C4: 1.523
C4-C5: 1.526
C5-C6: 1.517
C6-C7: 1.533
C7-C8: 1.541
C8-C9: 1.548
C9-N10: 1.469
C3-N11: 1.460
N11:N12: 1.326
N12:C13: 1.327
C13:N14: 1.345
N14:N15: 1.314
C2-C16: 1.527
C16-F17: 1.339
C16-F18: 1.330
C16-F19: 1.336
N10-C6: 1.467
N15:N11: 1.317
O1-H20: 0.967
C2-H21: 1.091
C3-H22: 1.088
C4-H23: 1.090
C4-H24: 1.090
C5-H25: 1.093
C5-H26: 1.094
C6-H27: 1.095
C7-H28: 1.092
C7-H29: 1.089
C8-H30: 1.088
C8-H31: 1.088
C9-H32: 1.090
C9-H33: 1.088
N10-H34: 1.017
C13-H35: 1.074

angle: value (degrees)
O1-C2-C3: 114.1
O1-C2-C16: 110.1
C3-C2-C16: 112.6
C2-C3-C4: 111.2
C2-C3-N11: 110.8
C4-C3-N11: 110.1
C3-C4-C5: 113.2
C4-C5-C6: 114.1
C5-C6-C7: 114.6
C5-C6-N10: 112.2
C7-C6-N10: 105.5
C6-C7-C8: 103.9
C7-C8-C9: 104.3
C8-C9-N10: 107.3